## Bond strengths, calculated (gas phase, 298.15 K, ±0.5 kcal/mol)

### COCc1ccc2c(n1)NCCCC2NCC(=NO)NN

bond,radicals formed,bond dissociation enthalpy (kcal/mol)
C-O,[CH3] + NNC(CNC1CCCNc2nc(C[O])ccc21)=NO,82.7
C-O,C[O] + [CH2]c1ccc2c(n1)NCCCC2NCC(=NO)NN,76.1
C-C,[CH2]OC + NNC(CNC1CCCNc2n[c]ccc21)=NO,96.1
C-N,COCc1ccc2c(n1)NCCC[CH]2 + [NH]CC(=NO)NN,72.1
C-N,COCc1ccc2c(n1)NCCCC2[NH] + [CH2]C(=NO)NN,76.9
C-C,[CH2]NC1CCCNc2nc(COC)ccc21 + NN[C]=NO,92.4
N-O,COCc1ccc2c(n1)NCCCC2NCC(=[N])NN + [OH],64.5
C-N,COCc1ccc2c(n1)NCCCC2NC[C]=NO + [NH]N,83.0
N-N,COCc1ccc2c(n1)NCCCC2NCC([NH])=NO + [NH2],53.9
C-H,[CH2]OCc1ccc2c(n1)NCCCC2NCC(=NO)NN + [H],96.2
C-H,CO[CH]c1ccc2c(n1)NCCCC2NCC(=NO)NN + [H],83.3
C-H,COCc1[c]cc2c(n1)NCCCC2NCC(=NO)NN + [H],114.4
C-H,COCc1c[c]c2c(n1)NCCCC2NCC(=NO)NN + [H],111.7
N-H,COCc1ccc2c(n1)[N]CCCC2NCC(=NO)NN + [H],101.2
C-H,COCc1ccc2c(n1)N[CH]CCC2NCC(=NO)NN + [H],93.5
C-H,COCc1ccc2c(n1)NC[CH]CC2NCC(=NO)NN + [H],100.0
C-H,COCc1ccc2c(n1)NCC[CH]C2NCC(=NO)NN + [H],100.2
C-H,COCc1ccc2c(n1)NCCC[C]2NCC(=NO)NN + [H],84.7
N-H,COCc1ccc2c(n1)NCCCC2[N]CC(=NO)NN + [H],97.1
C-H,COCc1ccc2c(n1)NCCCC2N[CH]C(=NO)NN + [H],83.1
O-H,COCc1ccc2c(n1)NCCCC2NCC(=N[O])NN + [H],87.5
N-H,COCc1ccc2c(n1)NCCCC2NCC([N]N)=NO + [H],77.4
N-H,COCc1ccc2c(n1)NCCCC2NCC(=NO)N[NH] + [H],82.7

### CC#CC1CCC(=O)N1

bond,radicals formed,bond dissociation enthalpy (kcal/mol)
C-C,[CH3] + [C]#CC1CCC(=O)N1,126.0
C-C,[C]#CC + O=C1CC[CH]N1,116.6
C-H,[CH2]C#CC1CCC(=O)N1 + [H],91.2
C-H,CC#C[C]1CCC(=O)N1 + [H],81.4
C-H,CC#CC1[CH]CC(=O)N1 + [H],99.4
C-H,CC#CC1C[CH]C(=O)N1 + [H],95.8
N-H,CC#CC1CCC(=O)[N]1 + [H],109.5

### COc1cc(OC(C)=O)ccn1

bond,radicals formed,bond dissociation enthalpy (kcal/mol)
C-O,[CH3] + CC(=O)Oc1ccnc([O])c1,74.1
C-O,C[O] + CC(=O)Oc1c[c]ncc1,104.8
C-O,COc1c[c]ccn1 + CC([O])=O,99.8
C-O,COc1cc([O])ccn1 + C[C]=O,82.2
C-C,COc1cc(O[C]=O)ccn1 + [CH3],93.0
C-H,[CH2]Oc1cc(OC(C)=O)ccn1 + [H],98.6
C-H,COc1[c]c(OC(C)=O)ccn1 + [H],116.7
C-H,[CH2]C(=O)Oc1ccnc(OC)c1 + [H],98.5
C-H,COc1cc(OC(C)=O)[c]cn1 + [H],115.2
C-H,COc1cc(OC(C)=O)c[c]n1 + [H],108.4